## Proton affinities of O=CC1C2C=CC=CC12, computed (isolated molecules, 298.15 K, from a machine-learned potential, ±0.5 kcal/mol)

{"ion_formed": "[OH+]=CC1C2C=CC=CC12", "atom": "O", "proton_affinity_kcal_per_mol": 208.0}